# Heats of reaction (computed, isolated molecules, 298.15 K, ±0.03 eV)

{"reaction": "CCC(O)C(=O)OCS + methane, C ⇌ propane, CCC + O=C(CO)OCS", "type": "exchange of groups with methane", "reaction_enthalpy_ev": 0.308, "gibbs_energy_of_reaction_ev": 0.213}
{"reaction": "CCC(O)C(=O)OCS + chlorine, ClCl ⇌ CCC(O)(Cl)C(=O)OCS + hydrogen chloride, Cl", "type": "chlorination of a saturated carbon", "reaction_enthalpy_ev": -1.386, "gibbs_energy_of_reaction_ev": -1.346}
{"reaction": "CCC(O)C(=O)OCS ⇌ CC=CC(=O)OCS + water, O", "type": "loss of water", "reaction_enthalpy_ev": 0.366, "gibbs_energy_of_reaction_ev": -0.135}
{"reaction": "CCC(O)C(=O)OCS ⇌ CCC(=O)C(=O)OCS + hydrogen, [H][H]", "type": "loss of hydrogen from the alcohol", "reaction_enthalpy_ev": 1.004, "gibbs_energy_of_reaction_ev": 0.605}
{"reaction": "CCCOC(=O)C(O)S + water, O ⇌ 1-propanol, CCCO + O=C(O)C(O)S", "type": "hydrolysis of the C(=O)-O bond", "reaction_enthalpy_ev": 0.270, "gibbs_energy_of_reaction_ev": 0.190}
{"reaction": "CCCOC(=O)C(O)S + methane, C ⇌ ethane, CC + CCOC(=O)C(O)S", "type": "exchange of groups with methane", "reaction_enthalpy_ev": 0.129, "gibbs_energy_of_reaction_ev": 0.074}
{"reaction": "CCCOC(=O)C(O)S + chlorine, ClCl ⇌ CCC(Cl)OC(=O)C(O)S + hydrogen chloride, Cl", "type": "chlorination of a saturated carbon", "reaction_enthalpy_ev": -1.254, "gibbs_energy_of_reaction_ev": -1.242}
{"reaction": "CCCOC(=O)C(O)S + chlorine, ClCl ⇌ CCCOC(=O)C(O)(S)Cl + hydrogen chloride, Cl", "type": "chlorination of a saturated carbon", "reaction_enthalpy_ev": -1.179, "gibbs_energy_of_reaction_ev": -1.151}
{"reaction": "CCOC(=O)C(C)O + methane, C ⇌ 2-propanol, CC(C)O + CCOC=O", "type": "exchange of groups with methane", "reaction_enthalpy_ev": 0.393, "gibbs_energy_of_reaction_ev": 0.304}
{"reaction": "CCOC(=O)C(C)O + methane, C ⇌ ethanol, CCO + ethyl acetate, CCOC(C)=O", "type": "exchange of groups with methane", "reaction_enthalpy_ev": 0.262, "gibbs_energy_of_reaction_ev": 0.135}
{"reaction": "CCOC(=O)C(C)O + chlorine, ClCl ⇌ CC(O)C(=O)OCCCl + hydrogen chloride, Cl", "type": "chlorination of a saturated carbon", "reaction_enthalpy_ev": -1.159, "gibbs_energy_of_reaction_ev": -1.120}
{"reaction": "CCOC(=O)C(C)O + water, O ⇌ lactic acid, CC(O)C(=O)O + ethanol, CCO", "type": "hydrolysis of the C(=O)-O bond", "reaction_enthalpy_ev": 0.227, "gibbs_energy_of_reaction_ev": 0.170}